Distorted molecules, calculated positions (Å) and forces (eV/Å, ±0.009). Atoms in the order of the SMILES, hydrogens last

## C=C[C@H](S)N/C=C\c1ccncc1

Energy above the relaxed shape: 0.36 eV

atom x y z Fx Fy Fz
C1 0.56 -2.85 2.00 0.56 -6.25 0.70
C2 -0.15 -2.07 2.74 -1.39 2.64 1.18
C3 -0.19 -0.60 2.46 -0.19 0.32 0.18
S4 -1.98 -0.13 2.50 0.01 0.02 -0.01
N5 0.47 -0.25 1.24 -0.02 0.00 0.06
C6 0.78 1.09 1.04 0.00 0.01 0.02
C7 0.75 1.75 -0.13 -0.01 0.01 -0.01
C8 0.26 1.23 -1.41 0.01 0.01 -0.01
C9 -0.90 0.45 -1.52 -0.01 -0.02 -0.01
C10 -1.30 0.00 -2.77 0.00 0.01 0.02
N11 -0.65 0.26 -3.90 -0.02 -0.02 -0.01
C12 0.44 1.02 -3.80 0.02 0.02 0.03
C13 0.93 1.52 -2.60 -0.01 -0.02 -0.01
H14 1.17 -2.65 1.19 0.89 0.88 -1.33
H15 0.54 -4.00 2.29 0.08 2.46 -0.67
H16 -0.74 -2.40 3.58 0.09 -0.15 -0.09
H17 0.29 -0.06 3.28 0.00 0.04 0.00
H18 -1.77 1.18 2.34 -0.02 0.01 0.00
H19 0.08 -0.71 0.44 0.00 0.01 -0.01
H20 1.16 1.58 1.92 0.00 -0.01 0.00
H21 1.19 2.74 -0.14 0.00 -0.01 0.00
H22 -1.51 0.24 -0.65 0.00 0.00 -0.01
H23 -2.20 -0.59 -2.86 0.00 -0.01 0.00
H24 0.96 1.24 -4.72 0.01 0.00 -0.01
H25 1.83 2.12 -2.58 0.01 0.01 0.00

## C/N=C(\CS)c1cccs1

Energy above the relaxed shape: 8.08 eV

atom x y z Fx Fy Fz
C1 -2.38 -0.19 -1.83 -12.46 -0.82 4.45
N2 -1.24 -0.06 -1.48 19.54 -0.31 5.64
C3 -0.42 -0.25 -0.34 -9.89 0.89 -1.01
C4 -1.53 -0.10 1.03 0.42 -7.02 -4.72
S5 -1.80 1.43 1.28 0.61 9.01 0.52
C6 0.93 -0.13 -0.18 3.31 -0.40 1.31
C7 1.80 -0.16 1.08 -16.21 0.46 1.12
C8 3.01 -0.32 0.84 7.34 0.18 3.46
C9 3.20 -0.32 -0.43 7.51 -0.20 -6.94
S10 1.94 -0.31 -1.61 0.53 0.49 2.65
H11 -2.55 0.03 -2.77 -1.29 0.64 -5.17
H12 -3.00 -1.07 -1.44 0.49 0.45 -0.58
H13 -2.88 0.67 -1.20 -0.59 -0.65 -1.06
H14 -1.18 -0.43 1.94 0.88 -2.36 1.68
H15 -2.60 -0.58 0.72 2.74 0.60 0.81
H16 -0.41 1.86 1.23 -2.23 -0.46 0.24
H17 0.98 -0.25 1.98 2.96 0.39 -1.49
H18 3.81 -0.19 1.59 -0.44 -0.53 -0.67
H19 4.39 -0.24 -0.71 -3.21 -0.38 -0.23

## O=CCCC(=O)c1ccc(Cl)cc1

Energy above the relaxed shape: 4.32 eV

atom x y z Fx Fy Fz
O1 2.14 -2.57 -0.83 2.22 0.90 1.59
C2 1.25 -3.22 -1.26 -0.69 3.60 -1.37
C3 0.05 -2.56 -1.77 -1.84 2.31 -4.13
C4 -0.11 -1.01 -1.52 6.59 -4.37 5.67
C5 -0.24 -0.83 0.04 -2.55 -1.26 0.42
O6 -0.52 -1.82 0.80 1.41 3.71 -2.55
C7 -0.36 0.68 0.50 0.87 -7.72 3.12
C8 -0.09 1.69 -0.30 -2.41 2.94 12.06
C9 -0.16 2.91 0.41 1.79 3.16 -8.92
C10 -0.39 3.10 1.67 -0.16 -2.39 4.39
Cl11 -0.35 4.64 2.31 -0.16 1.41 0.86
C12 -0.50 1.93 2.50 0.15 -0.85 -1.88
C13 -0.45 0.64 1.96 0.10 7.42 -4.12
H14 1.37 -4.19 -1.50 0.25 -4.15 -0.36
H15 -0.08 -2.60 -2.98 1.00 -0.57 2.50
H16 -0.78 -3.13 -1.47 -1.37 -0.31 0.67
H17 0.81 -0.44 -1.75 -0.18 -0.59 -0.32
H18 -0.84 -0.57 -1.92 -5.47 2.66 -3.08
H19 0.07 1.61 -1.18 2.11 -0.73 -11.38
H20 0.05 3.85 -0.34 -0.65 -1.99 2.30
H21 -0.60 2.02 3.52 -0.32 0.56 2.36
H22 -0.76 -0.17 2.42 -0.70 -3.73 2.17

## C/C(=C/Br)c1ccc(N)cc1

Energy above the relaxed shape: 2.03 eV

atom x y z Fx Fy Fz
C1 -2.40 0.54 1.57 0.27 -0.21 3.59
C2 -1.71 0.44 0.36 -9.13 2.61 -9.11
C3 -2.71 0.79 -0.84 3.71 -1.35 3.76
Br4 -2.24 0.87 -2.67 0.03 -0.02 0.29
C5 -0.46 0.12 -0.02 4.39 -0.99 0.75
C6 0.55 0.79 0.68 1.03 -0.12 0.02
C7 1.88 0.43 0.54 0.01 0.15 0.00
C8 2.24 -0.62 -0.29 0.06 0.02 0.02
N9 3.58 -1.03 -0.39 0.00 0.04 0.01
C10 1.24 -1.30 -0.99 -0.07 0.12 -0.08
C11 -0.09 -0.93 -0.85 -0.02 -0.15 -0.29
H12 -1.82 1.24 2.17 -0.21 0.03 0.69
H13 -2.31 -0.44 2.03 -0.20 -0.01 0.62
H14 -3.45 0.85 1.59 0.20 0.00 -0.58
H15 -3.75 1.04 -0.68 0.00 -0.01 0.21
H16 0.29 1.61 1.34 -0.02 -0.05 0.03
H17 2.64 0.97 1.09 0.03 0.00 -0.01
H18 3.81 -1.50 -1.25 0.00 -0.01 0.00
H19 4.25 -0.31 -0.18 -0.03 -0.03 0.00
H20 1.51 -2.13 -1.63 -0.02 0.01 -0.01
H21 -0.85 -1.47 -1.40 -0.02 -0.02 0.10

## CS(=O)(=O)/C(=C/N)C1CC1

Energy above the relaxed shape: 1.38 eV

atom x y z Fx Fy Fz
C1 -2.18 0.71 1.40 0.28 -0.06 0.18
S2 -1.29 1.33 0.00 12.16 -3.05 13.71
O3 -2.12 1.55 -0.93 -12.75 3.43 -14.35
O4 -0.48 2.42 0.48 0.12 -0.15 0.15
C5 -0.27 0.00 -0.46 0.18 -0.04 0.25
C6 -0.48 -0.52 -1.69 0.00 0.09 0.16
N7 0.20 -1.59 -2.19 -0.01 -0.08 -0.09
C8 0.73 -0.55 0.48 0.04 -0.05 -0.07
C9 2.21 -0.49 0.12 0.03 -0.04 0.02
C10 1.68 0.33 1.25 -0.02 0.03 -0.02
H11 -2.80 -0.12 1.08 0.00 -0.01 0.02
H12 -2.80 1.53 1.75 0.01 0.00 0.01
H13 -1.47 0.42 2.16 -0.09 -0.03 0.07
H14 -1.26 -0.11 -2.32 0.01 -0.04 -0.04
H15 0.18 -1.73 -3.18 0.02 0.00 0.01
H16 1.05 -1.86 -1.73 0.00 0.02 0.00
H17 0.43 -1.46 0.99 0.01 -0.01 0.00
H18 2.82 -1.35 0.35 0.00 0.02 -0.01
H19 2.46 0.03 -0.79 0.00 -0.01 0.01
H20 1.58 1.40 1.10 -0.01 -0.02 0.00
H21 1.93 0.03 2.25 0.01 -0.01 0.01

## O=C[C@H](F)/C=C/S

Energy above the relaxed shape: 0.12 eV

atom x y z Fx Fy Fz
O1 1.17 2.00 1.52 -0.26 -1.63 -0.17
C2 1.07 0.78 1.45 1.60 1.26 0.57
C3 -0.19 0.09 1.10 -0.72 -0.72 -0.06
F4 -0.11 -1.24 1.56 -0.04 0.71 -0.19
C5 -0.39 0.12 -0.38 0.05 -0.19 -0.59
C6 -0.39 -0.99 -1.16 0.00 1.43 1.50
S7 -0.58 -1.03 -2.85 -0.17 0.43 -1.29
H8 1.95 0.10 1.65 -0.66 0.51 -0.20
H9 -1.02 0.59 1.60 0.00 -0.15 0.09
H10 -0.51 1.14 -0.79 0.06 -0.59 0.11
H11 -0.29 -1.94 -0.68 0.06 -0.34 -0.02
H12 -0.68 0.31 -3.08 0.07 -0.72 0.25